# Geometry (computed, gas phase, Å, at the energy minimum)

## CN(c1cn[nH]c1)[C@H](O)CS[C@@H]1C[C@@H]2CCC[C@@H]2C1, C14H23N3OS

Rotational constants (GHz): 0.512, 0.251, 0.196

42
C14H23N3OS
H -3.187 1.648 -1.896
H 2.584 0.649 1.647
C -0.057 -1.103 3.416
S 1.332 2.064 -0.435
H 1.452 0.371 3.893
C -0.235 2.468 -1.239
H -1.088 -2.087 -1.409
C -0.551 -0.013 -4.088
H -1.202 2.431 -3.162
H -0.875 -0.447 3.716
H -1.060 2.155 -0.605
H 0.364 0.274 -4.593
H -0.250 3.556 -1.299
C -1.641 0.009 -1.977
C -1.764 -1.250 -1.425
C -0.072 0.290 1.253
C 2.284 -1.477 3.138
O 0.768 2.296 -3.415
H 0.798 -0.247 -0.652
C 1.294 -0.704 4.010
H -3.399 -2.057 -0.345
C 0.185 -1.078 1.902
H -0.407 -1.839 1.391
C -0.356 1.932 -2.666
H 0.073 1.088 1.988
H 3.080 -0.360 0.287
C 1.717 -1.340 1.717
N -3.667 -0.145 -0.956
H 2.287 -2.526 3.441
C -2.864 0.648 -1.661
C 2.246 -0.120 0.946
C 1.022 0.399 0.197
H 3.308 -1.109 3.212
H -1.081 0.378 0.851
H -0.631 -1.097 -4.072
H -0.306 -2.115 3.742
H -1.407 0.391 -4.643
N -0.522 0.478 -2.706
N -2.981 -1.291 -0.839
H 1.893 -2.243 1.133
H 1.383 -0.936 5.070
H 1.532 2.063 -2.868

## CN(c1cn[nH]c1)[C@]12CCCC[C@@]1(Cl)CCC2, C13H20ClN3

Rotational constants (GHz): 0.672, 0.376, 0.372

37
C13H20ClN3
Cl -0.362 -1.414 -2.327
H 0.985 -2.700 -0.068
H 1.981 -1.909 1.156
H 3.544 -1.231 -0.478
H -2.080 0.728 2.620
H -0.364 -1.132 2.776
N -3.599 1.116 1.252
H 0.006 -2.620 1.895
C -1.913 -0.273 0.610
C -2.826 -0.178 -0.422
N -0.768 -1.107 0.660
C 0.623 2.282 -0.800
C 2.581 -1.493 -0.911
C 0.545 -0.189 -1.341
H 1.671 2.425 -1.073
H -1.668 -2.170 2.192
N -3.788 0.672 -0.001
C -0.008 1.194 -1.668
C 1.530 -1.788 0.172
H 0.121 3.229 -1.000
H 1.039 2.686 1.276
H -2.841 -0.637 -1.393
H 2.197 0.602 0.790
C 2.019 -0.327 -1.735
C 0.519 1.934 0.679
C -2.461 0.543 1.630
C 1.119 0.561 0.975
H 1.010 0.319 2.034
H 2.537 0.599 -1.490
C -0.682 -1.782 1.950
H -4.603 0.969 -0.503
H 0.178 1.389 -2.725
H -1.086 1.200 -1.523
H 2.738 -2.372 -1.532
H 2.106 -0.471 -2.810
C 0.529 -0.615 0.156
H -0.527 1.962 0.979

## CN(c1cn[nH]n1)[C@]1(F)[C@@H]2CC[C@@H](Br)C[C@H]2[C@H]1B(O)O, C11H17BBrFN4O2

Rotational constants (GHz): 0.372, 0.168, 0.127

37
C11H17BBrFN4O2
C -1.242 0.092 2.658
H 1.223 1.725 -1.439
H 0.974 -0.457 1.369
C 1.316 1.094 -0.555
H -1.950 2.018 1.979
N -0.160 -0.496 -1.782
H -2.192 -0.115 3.148
H -2.711 -1.139 -3.142
H 0.946 0.652 -3.144
H -1.993 -0.434 0.678
H -0.454 -0.264 3.326
C -1.087 1.606 2.501
H 1.074 -1.098 -3.406
H -0.410 -0.229 -3.839
C -2.223 -1.781 -2.432
C 0.195 2.050 1.795
N -0.816 -2.671 -0.958
O 3.668 0.277 0.246
H 1.065 1.767 2.391
B 2.771 1.276 0.044
H -0.729 1.581 -0.073
C 0.146 -0.211 0.694
H 3.318 -0.570 -0.048
O 3.120 2.550 0.378
C 0.171 1.301 0.481
N -1.883 -3.420 -1.204
F 1.764 -1.345 -0.800
C -1.145 -0.676 1.323
H -1.167 -1.747 1.516
N -2.750 -2.951 -2.082
C -1.020 -1.602 -1.725
C 0.755 -0.347 -0.710
H 4.013 2.592 0.727
H -2.017 -4.305 -0.751
C 0.401 -0.287 -3.119
Br -1.178 2.432 4.274
H 0.208 3.133 1.678

## CN(c1cnc(CNc2ccccc2)nn1)c1c[nH]nc1C(=O)O, C15H15N7O2

Rotational constants (GHz): 0.656, 0.081, 0.076

39
C15H15N7O2
C 0.161 1.835 -0.725
H -2.466 2.448 0.889
O -1.321 3.998 -4.053
C -2.398 4.089 -3.528
N -0.575 0.966 -0.042
H -0.315 -6.245 3.385
H -0.702 -3.909 2.719
C 0.489 -5.680 2.934
H 0.830 3.803 -2.701
H 1.904 -7.301 3.029
C 2.748 -5.530 2.152
C -1.816 3.161 -1.133
C 1.291 -0.344 0.202
C 1.920 -1.607 0.714
N -3.931 3.764 -1.692
C 2.535 -4.209 1.766
H 1.202 4.266 -1.014
H 2.177 -2.228 -0.156
C 0.266 -4.366 2.558
N -3.892 3.275 -0.457
H -0.206 4.931 -1.845
O -3.469 4.551 -4.188
H 2.865 -1.338 1.192
C -2.655 2.896 -0.067
N 0.007 -0.148 0.417
H -4.228 4.514 -3.587
C 1.542 1.580 -0.943
H 2.164 2.260 -1.508
C 0.408 4.045 -1.728
N 2.104 0.494 -0.477
H 0.079 -2.031 1.520
C -2.672 3.692 -2.128
H 3.344 -3.650 1.318
N 1.047 -2.287 1.631
C 1.733 -6.276 2.735
H 3.720 -5.975 1.989
N -0.432 2.969 -1.215
C 1.288 -3.610 1.966
H -4.744 3.198 0.067

## CN(c1cnc2ccccc2n1)[C@H]1NC[C@H]2CCCCCN[C@@H]2O1, C18H25N5O

Rotational constants (GHz): 0.491, 0.126, 0.116

49
C18H25N5O
H 3.058 2.040 1.237
H 0.293 -4.198 1.784
N -0.105 3.069 -2.209
H 0.622 -3.156 -0.308
C -0.891 5.307 -1.850
H -3.403 -3.926 0.598
C -1.019 6.403 -1.032
H 0.124 -2.683 2.634
N 0.975 3.035 0.396
O 0.545 -0.742 -1.111
H -1.955 -3.816 2.683
C 1.844 -0.301 -0.757
H 2.501 -2.873 1.255
C 1.074 1.995 -0.404
C -0.164 -3.205 1.716
N -1.567 -1.489 -0.432
H -2.250 -5.214 0.849
H 1.812 -1.362 1.816
C 0.319 4.129 -0.084
C -2.334 -4.151 0.607
C 0.498 -2.478 0.536
N 2.628 -1.309 -0.104
C 0.176 5.266 0.741
H 0.595 5.229 1.737
H 1.897 1.103 2.162
C -0.232 -1.255 -0.001
C 2.539 1.085 1.280
H -2.123 -2.342 1.757
H -2.845 -2.385 -1.747
H 2.933 -1.963 -0.811
H -1.957 -0.620 -0.771
H -0.591 7.245 0.909
H -2.329 -4.622 -1.479
H 0.586 1.165 -2.383
C -1.689 -3.337 1.738
H 2.317 -0.075 -1.715
H -1.170 -2.508 -2.266
C -1.829 -2.561 -1.391
C 0.512 2.026 -1.735
H -1.531 7.287 -1.383
C -1.769 -3.973 -0.802
H -0.264 -0.473 0.768
C -0.223 4.156 -1.385
H 3.256 0.278 1.352
N 1.759 0.901 0.065
H -1.290 5.292 -2.855
H -0.749 -4.354 -0.825
C 1.899 -2.019 0.947
C -0.482 6.378 0.273